**Computed heats of reaction (isolated molecules, 298.15 K, ±0.7 kcal/mol)**

reaction                                                             heat of reaction (kcal/mol)  Gibbs energy of reaction (kcal/mol)  log10 K
C#Cc1cocc1C(C)(C)C + ClCl = C#Cc1cocc1C(C)(C)CCl + Cl                -28.7                        -28.0                                20.5
C#Cc1cocc1C(C)=O + ClCl = C#Cc1cocc1C(=O)CCl + Cl                    -24.0                        -23.2                                17.0
C#Cc1cocc1C(C)C + ClCl = C#Cc1cocc1C(C)CCl + Cl                      -28.8                        -28.3                                20.8
C#Cc1cocc1C(N)=O + C = C#C + Cc1cocc1C(N)=O                          8.9                          8.7                                  -6.4
C#Cc1cocc1C1CC1 + ClCl = C#Cc1cocc1C1(Cl)CC1 + Cl                    -28.8                        -28.0                                20.5
C#Cc1cocc1C=C + O[N+](=O)[O-] = C#Cc1coc([N+](=O)[O-])c1C=C + O      -24.2                        -22.9                                16.8
C#Cc1cocc1CN + C = C#C + Cc1cocc1CN                                  8.5                          8.3                                  -6.1
C#Cc1cocc1CO + C = C#Cc1cocc1C + CO                                  3.6                          1.8                                  -1.3
C#Cc1cocc1Cc1ccccc1 + C = C#C + Cc1cocc1Cc1ccccc1                    8.0                          7.9                                  -5.8
C#Cc1cocc1F + C = C#C + Cc1cocc1F                                    6.2                          5.8                                  -4.3
C#Cc1cocc1N(C)C + O[N+](=O)[O-] = C#Cc1coc([N+](=O)[O-])c1N(C)C + O  -22.9                        -21.9                                16.1
C#Cc1cocc1NC(C)=O + O = C#Cc1cocc1N + CC(=O)O                        5.1                          3.6                                  -2.6